Computed conformers of C=C[C@H](C=O)C[C@@H](F)C=C (gas phase, atoms numbered as in the SMILES, hydrogens last, machine-learned potential, ±0.1 kcal/mol):

| conformer | shape | energy above the lowest (kcal/mol) |
| --- | --- | --- |
| 1 | C1-C2-C3-C4 -107°; C2-C3-C4-O5 -113°; C2-C3-C6-C7 -170°; C3-C6-C7-F8 60°; C6-C7-C9-C10 -117° | 0.00 |
| 2 | C1-C2-C3-C4 -108°; C2-C3-C4-O5 -112°; C2-C3-C6-C7 -172°; C3-C6-C7-F8 55°; C6-C7-C9-C10 12° | 1.02 |
| 3 | C1-C2-C3-C4 -106°; C2-C3-C4-O5 -120°; C2-C3-C6-C7 -58°; C3-C6-C7-F8 180°; C6-C7-C9-C10 -111° | 1.56 |
| 4 | C1-C2-C3-C4 115°; C2-C3-C4-O5 95°; C2-C3-C6-C7 -174°; C3-C6-C7-F8 -63°; C6-C7-C9-C10 -117° | 1.77 |
| 5 | C1-C2-C3-C4 -97°; C2-C3-C4-O5 -125°; C2-C3-C6-C7 -68°; C3-C6-C7-F8 68°; C6-C7-C9-C10 -119° | 1.85 |